**Conformers, calculated (gas phase, atoms numbered as in the SMILES, hydrogens last, machine-learned potential, ±0.1 kcal/mol)**

**C[S@@](=O)[C@@H]1NC(=O)[C@H]1CCl**

| conformer | shape | ΔE (kcal/mol) |
| --- | --- | --- |
| 1 | C1-S2-C4-N5 -174°; C6-C8-C9-Cl10 170° | 0.00 |
| 2 | C1-S2-C4-N5 -59°; C6-C8-C9-Cl10 54° | 1.27 |
| 3 | C1-S2-C4-N5 -180°; C6-C8-C9-Cl10 54° | 1.36 |

**C[S@@](=O)[C@H]1NC(=O)[C@H]1CCl**

| conformer | shape | ΔE (kcal/mol) |
| --- | --- | --- |
| 1 | C1-S2-C4-N5 -179°; C6-C8-C9-Cl10 -169° | 0.00 |
| 2 | C1-S2-C4-N5 76°; C6-C8-C9-Cl10 39° | 1.53 |
| 3 | C1-S2-C4-N5 -34°; C6-C8-C9-Cl10 179° | 2.39 |
| 4 | C1-S2-C4-N5 178°; C6-C8-C9-Cl10 -81° | 2.87 |

**C[S@@](=O)[C@@H]1NC(=O)[C@@H]1OC(F)(F)F**

| conformer | shape | ΔE (kcal/mol) |
| --- | --- | --- |
| 1 | C1-S2-C4-N5 -174°; C6-C8-O9-C10 139°; C8-O9-C10-F11 -61° | 0.00 |
| 2 | C1-S2-C4-N5 -177°; C6-C8-O9-C10 126°; C8-O9-C10-F11 62° | 0.05 |
| 3 | C1-S2-C4-N5 -177°; C6-C8-O9-C10 107°; C8-O9-C10-F11 -55° | 0.11 |

**C[S@@](=O)[C@@H]1NC(=O)[C@H]1OC(F)(F)F**

| conformer | shape | ΔE (kcal/mol) |
| --- | --- | --- |
| 1 | C1-S2-C4-N5 -168°; C6-C8-O9-C10 -170°; C8-O9-C10-F11 -60° | 0.00 |
| 2 | C1-S2-C4-N5 -63°; C6-C8-O9-C10 -171°; C8-O9-C10-F11 63° | 0.23 |
| 3 | C1-S2-C4-N5 -180°; C6-C8-O9-C10 -116°; C8-O9-C10-F11 56° | 0.38 |
| 4 | C1-S2-C4-N5 -64°; C6-C8-O9-C10 -106°; C8-O9-C10-F11 177° | 1.04 |
| 5 | C1-S2-C4-N5 -63°; C6-C8-O9-C10 63°; C8-O9-C10-F11 80° | 1.96 |

**C[S@@](=O)[C@H]1NC(=O)[C@H]1OC(F)(F)F**

| conformer | shape | ΔE (kcal/mol) |
| --- | --- | --- |
| 1 | C1-S2-C4-N5 -49°; C6-C8-O9-C10 -162°; C8-O9-C10-F11 -56° | 0.00 |
| 2 | C1-S2-C4-N5 -49°; C6-C8-O9-C10 -114°; C8-O9-C10-F11 177° | 0.47 |
| 3 | C1-S2-C4-N5 -169°; C6-C8-O9-C10 -137°; C8-O9-C10-F11 -178° | 3.15 |

**C[S@@](=O)[C@@H]1NC(=O)[C@@H]1c1ccco1**

| conformer | shape | ΔE (kcal/mol) |
| --- | --- | --- |
| 1 | C1-S2-C4-N5 -169°; C6-C8-C9-C10 6° | 0.00 |
| 2 | C1-S2-C4-N5 176°; C6-C8-C9-C10 135° | 1.02 |